# Reaction energies (computed, gas phase, 298.15 K, ±3 kJ/mol)

{"reaction": "O=[N+]([O-])c1ccccc1[N+](=O)[O-] + ClCl = O=[N+]([O-])c1ccc(Cl)cc1[N+](=O)[O-] + Cl", "type": "chlorination of the aromatic ring", "reaction_enthalpy_kj_per_mol": -113, "gibbs_energy_of_reaction_kj_per_mol": -113}
{"reaction": "O=[N+]([O-])c1ccccc1[N+](=O)[O-] + 3 [H][H] = Nc1ccccc1[N+](=O)[O-] + 2 O", "type": "reduction of the nitro group with hydrogen", "reaction_enthalpy_kj_per_mol": -513, "gibbs_energy_of_reaction_kj_per_mol": -501}
{"reaction": "O=[N+]([O-])c1ccccc1[N+](=O)[O-] + O[N+](=O)[O-] = O=[N+]([O-])c1cccc([N+](=O)[O-])c1[N+](=O)[O-] + O", "type": "nitration of the aromatic ring with nitric acid", "reaction_enthalpy_kj_per_mol": -81, "gibbs_energy_of_reaction_kj_per_mol": -74}
{"reaction": "O=[N+]([O-])c1ccccc1[N+](=O)[O-] + ClCl = O=[N+]([O-])c1cccc(Cl)c1[N+](=O)[O-] + Cl", "type": "chlorination of the aromatic ring", "reaction_enthalpy_kj_per_mol": -102, "gibbs_energy_of_reaction_kj_per_mol": -101}
{"reaction": "OCc1ccccc1-c1ccccc1 + ClCl = OCc1cc(Cl)ccc1-c1ccccc1 + Cl", "type": "chlorination of the aromatic ring", "reaction_enthalpy_kj_per_mol": -123, "gibbs_energy_of_reaction_kj_per_mol": -121}
{"reaction": "OCc1ccccc1-c1ccccc1 + ClCl = OC(Cl)c1ccccc1-c1ccccc1 + Cl", "type": "chlorination of a saturated carbon", "reaction_enthalpy_kj_per_mol": -140, "gibbs_energy_of_reaction_kj_per_mol": -137}
{"reaction": "OCc1ccccc1-c1ccccc1 + O[N+](=O)[O-] = O=[N+]([O-])c1ccccc1-c1ccccc1CO + O", "type": "nitration of the aromatic ring with nitric acid", "reaction_enthalpy_kj_per_mol": -119, "gibbs_energy_of_reaction_kj_per_mol": -111}
{"reaction": "OCc1ccccc1-c1ccccc1 + O[N+](=O)[O-] = O=[N+]([O-])c1ccc(CO)c(-c2ccccc2)c1 + O", "type": "nitration of the aromatic ring with nitric acid", "reaction_enthalpy_kj_per_mol": -128, "gibbs_energy_of_reaction_kj_per_mol": -123}
{"reaction": "OCc1ccccc1Br + ClCl = OCc1cccc(Cl)c1Br + Cl", "type": "chlorination of the aromatic ring", "reaction_enthalpy_kj_per_mol": -114, "gibbs_energy_of_reaction_kj_per_mol": -111}
{"reaction": "OCc1ccccc1Br + ClCl = OC(Cl)c1ccccc1Br + Cl", "type": "chlorination of a saturated carbon", "reaction_enthalpy_kj_per_mol": -134, "gibbs_energy_of_reaction_kj_per_mol": -131}
{"reaction": "OCc1ccccc1Br + O[N+](=O)[O-] = O=[N+]([O-])c1cccc(Br)c1CO + O", "type": "nitration of the aromatic ring with nitric acid", "reaction_enthalpy_kj_per_mol": -112, "gibbs_energy_of_reaction_kj_per_mol": -103}
{"reaction": "OCc1ccccc1Br + O[N+](=O)[O-] = O=[N+]([O-])c1cccc(CO)c1Br + O", "type": "nitration of the aromatic ring with nitric acid", "reaction_enthalpy_kj_per_mol": -97, "gibbs_energy_of_reaction_kj_per_mol": -90}
{"reaction": "OCc1ccccc1C1CC1 + O[N+](=O)[O-] = O=[N+]([O-])c1cccc(C2CC2)c1CO + O", "type": "nitration of the aromatic ring with nitric acid", "reaction_enthalpy_kj_per_mol": -123, "gibbs_energy_of_reaction_kj_per_mol": -114}
{"reaction": "OCc1ccccc1C1CC1 + ClCl = OCc1cccc(Cl)c1C1CC1 + Cl", "type": "chlorination of the aromatic ring", "reaction_enthalpy_kj_per_mol": -115, "gibbs_energy_of_reaction_kj_per_mol": -112}
{"reaction": "OCc1ccccc1C1CC1 = O=Cc1ccccc1C1CC1 + [H][H]", "type": "loss of hydrogen from the alcohol", "reaction_enthalpy_kj_per_mol": 64, "gibbs_energy_of_reaction_kj_per_mol": 28}
{"reaction": "OCc1ccccc1C1CC1 + C = CO + Cc1ccccc1C1CC1", "type": "exchange of groups with methane", "reaction_enthalpy_kj_per_mol": 20, "gibbs_energy_of_reaction_kj_per_mol": 10}